# Enthalpies of isomers of C8H12NO3P (computed, gas phase, 298.15 K, machine-learned potential, ±1 kJ/mol)

isomer: ΔH relative to the lowest isomer listed (kJ/mol)
CC(=O)[C@@H]1C(=O)NC(=O)[C@H]1P(C)C: 0.0
CC(=O)[C@@H]1C(=O)NC(=O)[C@@H]1P(C)C: 16.0